**Computed effects of one substituent (isolated molecules, 298.15 K, from a machine-learned potential, ±2 kJ/mol)**

**Bond dissociation enthalpy**

substituent,molecule,product,bond dissociation enthalpy (kJ/mol)
ethyl,CCC(NC(=O)c1ccccc1)C(=O)OC,CCC(NC(=O)c1c[c]ccc1)C(=O)OC + [H],472
vinyl,C=CC(NC(=O)c1ccccc1)C(=O)OC,C=CC(NC(=O)c1c[c]ccc1)C(=O)OC + [H],472
tert-butyl,COC(=O)C(NC(=O)c1ccccc1)C(C)(C)C,COC(=O)C(NC(=O)c1c[c]ccc1)C(C)(C)C + [H],472
cyclopropyl,COC(=O)C(NC(=O)c1ccccc1)C1CC1,COC(=O)C(NC(=O)c1c[c]ccc1)C1CC1 + [H],472
aminomethyl,COC(=O)C(CN)NC(=O)c1ccccc1,COC(=O)C(CN)NC(=O)c1c[c]ccc1 + [H],472
amino,COC(=O)C(N)NC(=O)c1ccccc1,COC(=O)C(N)NC(=O)c1c[c]ccc1 + [H],472
methoxycarbonyl,COC(=O)C(NC(=O)c1ccccc1)C(=O)OC,COC(=O)C(NC(=O)c1c[c]ccc1)C(=O)OC + [H],472
formyl,COC(=O)C(C=O)NC(=O)c1ccccc1,COC(=O)C(C=O)NC(=O)c1c[c]ccc1 + [H],472
isopropyl,COC(=O)C(NC(=O)c1ccccc1)C(C)C,COC(=O)C(NC(=O)c1c[c]ccc1)C(C)C + [H],472
mercapto,COC(=O)C(S)NC(=O)c1ccccc1,COC(=O)C(S)NC(=O)c1c[c]ccc1 + [H],472
acetoxy,COC(=O)C(NC(=O)c1ccccc1)OC(C)=O,COC(=O)C(NC(=O)c1c[c]ccc1)OC(C)=O + [H],472
hydroxy,COC(=O)C(O)NC(=O)c1ccccc1,COC(=O)C(O)NC(=O)c1c[c]ccc1 + [H],472
ethynyl,C#CC(NC(=O)c1ccccc1)C(=O)OC,C#CC(NC(=O)c1c[c]ccc1)C(=O)OC + [H],472
trifluoromethyl,COC(=O)C(NC(=O)c1ccccc1)C(F)(F)F,COC(=O)C(NC(=O)c1c[c]ccc1)C(F)(F)F + [H],473
carbamoyl,COC(=O)C(NC(=O)c1ccccc1)C(N)=O,COC(=O)C(NC(=O)c1c[c]ccc1)C(N)=O + [H],473
fluoro,COC(=O)C(F)NC(=O)c1ccccc1,COC(=O)C(F)NC(=O)c1c[c]ccc1 + [H],473
chloro,COC(=O)C(Cl)NC(=O)c1ccccc1,COC(=O)C(Cl)NC(=O)c1c[c]ccc1 + [H],473
methoxy,COC(=O)C(NC(=O)c1ccccc1)OC,COC(=O)C(NC(=O)c1c[c]ccc1)OC + [H],473
methylsulfonyl,COC(=O)C(NC(=O)c1ccccc1)S(C)(=O)=O,COC(=O)C(NC(=O)c1c[c]ccc1)S(C)(=O)=O + [H],473
dimethylamino,COC(=O)C(NC(=O)c1ccccc1)N(C)C,COC(=O)C(NC(=O)c1c[c]ccc1)N(C)C + [H],473

substituent,molecule,product,bond dissociation enthalpy (kJ/mol)
formyl,CCCOCC=O,CCCO[CH]C=O + [H],346
phenyl,CCCOCc1ccccc1,CCCO[CH]c1ccccc1 + [H],349
acetyl,CCCOCC(C)=O,CCCO[CH]C(C)=O + [H],351
carboxy,CCCOCC(=O)O,CCCO[CH]C(=O)O + [H],364
methoxycarbonyl,CCCOCC(=O)OC,CCCO[CH]C(=O)OC + [H],368
acetamido,CCCOCNC(C)=O,CCCO[CH]NC(C)=O + [H],389
cyclopropyl,CCCOCC1CC1,CCCO[CH]C1CC1 + [H],391
nitro,CCCOC[N+](=O)[O-],CCCO[CH][N+](=O)[O-] + [H],392
mercapto,CCCOCS,CCCO[CH]S + [H],392
ethyl,CCCOCCC,CC[CH]OCCC + [H],399
amino,CCCOCN,CCCO[CH]N + [H],399
isopropyl,CCCOCC(C)C,CCCO[CH]C(C)C + [H],399
methylsulfonyl,CCCOCS(C)(=O)=O,CCCO[CH]S(C)(=O)=O + [H],400
tert-butyl,CCCOCC(C)(C)C,CCCO[CH]C(C)(C)C + [H],401
hydroxymethyl,CCCOCCO,CCCO[CH]CO + [H],401
H,CCCOC,[CH2]OCCC + [H],402
bromo,CCCOCBr,CCCO[CH]Br + [H],405
methoxy,CCCOCOC,CCCO[CH]OC + [H],406
acetoxy,CCCOCOC(C)=O,CCCO[CH]OC(C)=O + [H],409
fluoro,CCCOCF,CCCO[CH]F + [H],414

**Hydrolysis of the C(=O)-N bond with O**

substituent,molecule,product,reaction enthalpy (kJ/mol)
chloro,O=C(NCCl)OCCO,NCCl + O=C(O)OCCO,19
bromo,O=C(NCBr)OCCO,NCBr + O=C(O)OCCO,20
cyano,N#CCNC(=O)OCCO,N#CCN + O=C(O)OCCO,24
trifluoromethyl,O=C(NCC(F)(F)F)OCCO,NCC(F)(F)F + O=C(O)OCCO,26
nitro,O=C(NC[N+](=O)[O-])OCCO,NC[N+](=O)[O-] + O=C(O)OCCO,28
ethynyl,C#CCNC(=O)OCCO,C#CCN + O=C(O)OCCO,31
methoxy,COCNC(=O)OCCO,COCN + O=C(O)OCCO,33
methoxycarbonyl,COC(=O)CNC(=O)OCCO,COC(=O)CN + O=C(O)OCCO,34
hydroxymethyl,O=C(NCCO)OCCO,NCCO + O=C(O)OCCO,34
carboxy,O=C(O)CNC(=O)OCCO,NCC(=O)O + O=C(O)OCCO,35
mercapto,O=C(NCS)OCCO,NCS + O=C(O)OCCO,35
amino,NCNC(=O)OCCO,NCN + O=C(O)OCCO,37
methylsulfonyl,CS(=O)(=O)CNC(=O)OCCO,CS(=O)(=O)CN + O=C(O)OCCO,37
formyl,O=CCNC(=O)OCCO,NCC=O + O=C(O)OCCO,38
H,CNC(=O)OCCO,CN + O=C(O)OCCO,41
aminomethyl,NCCNC(=O)OCCO,NCCN + O=C(O)OCCO,41
cyclopropyl,O=C(NCC1CC1)OCCO,NCC1CC1 + O=C(O)OCCO,41
methyl,CCNC(=O)OCCO,CCN + O=C(O)OCCO,42
dimethylamino,CN(C)CNC(=O)OCCO,CN(C)CN + O=C(O)OCCO,43
ethyl,CCCNC(=O)OCCO,CCCN + O=C(O)OCCO,43